# Bonds broken and formed, computed (isolated molecules, 298.15 K, bond dissociation enthalpies in kcal/mol, from a machine-learned potential, ±0.5 kcal/mol)

CCOC1(Cl)CS1 + water, O -> CCOC1(O)CS1 + hydrogen chloride, Cl; broken C-Cl in CCOC1(Cl)CS1 82.3, O-H in water, O 118.6; formed C-O in CCOC1(O)CS1 99.3, Cl-H in hydrogen chloride, Cl 103.0; ΔH 200.9 - 202.3 = -1.4 kcal/mol

CCOC1(N)CCCN1 + hydrogen, [H][H] -> NC1CCCN1 + ethanol, CCO; broken C-O in CCOC1(N)CCCN1 87.4, H-H in hydrogen, [H][H] 104.1; formed C-H in NC1CCCN1 90.5, O-H in ethanol, CCO 104.8; ΔH 191.5 - 195.3 = -3.8 kcal/mol